One bond to hydrogen stretched or pressed: computed positions (Å) and forces (eV/Å, ±0.009); atoms in the order of the SMILES, hydrogens last

molecule                bond    relaxed length (Å)  length (Å)  force on H, away from its neighbour (eV/Å)  energy above the relaxed shape (eV)
C=CCC[C@@H](Cl)CC(C)=O  C4–H17  1.092               0.961       6.280                                       0.361

**C=CCC[C@@H](Cl)CC(C)=O**

atom  x (Å)   y (Å)   z (Å)   Fx (eV/Å)  Fy (eV/Å)  Fz (eV/Å)
C1    -0.362  2.539   1.171   0.003      0.011      -0.031
C2    -0.044  2.937   -0.061  0.015      0.006      -0.006
C3    0.596   2.105   -1.135  -0.074     0.042      0.088
C4    0.704   0.615   -0.848  -3.475     2.525      4.139
C5    -0.623  -0.126  -0.836  -0.098     0.064      0.099
Cl6   -1.380  -0.042  -2.471  0.010      0.001      -0.017
C7    -0.473  -1.591  -0.475  0.036      0.013      0.003
C8    -0.129  -1.822  0.982   -0.008     0.019      0.023
C9    0.273   -3.226  1.348   0.014      -0.006     0.017
O10   -0.184  -0.935  1.805   0.000      -0.020     -0.019
H11   -0.202  1.529   1.520   0.003      -0.016     0.005
H12   -0.803  3.236   1.870   -0.004     0.005      0.009
H13   -0.240  3.967   -0.337  -0.007     0.014      0.004
H14   0.050   2.253   -2.070  -0.002     0.000      -0.008
H15   1.599   2.500   -1.318  0.017      -0.003     -0.001
H16   1.175   0.458   0.124   -0.065     0.043      0.058
H17   1.266   0.203   -1.510  3.674      -2.663     -4.341
H18   -1.331  0.356   -0.169  -0.012     -0.022     -0.007
H19   0.282   -2.067  -1.107  -0.007     -0.005     0.006
H20   -1.407  -2.124  -0.668  -0.007     -0.007     -0.008
H21   1.275   -3.419  0.961   -0.010     0.001      -0.002
H22   -0.396  -3.953  0.889   -0.001     -0.003     0.001
H23   0.277   -3.340  2.427   0.000      0.000      -0.012